Calculated tautomers (gas phase, 298.15 K, ±0.02 eV):

tautomer A,tautomer B,ΔH (A to B) (eV),ΔG (A to B) (eV)
C=C(O)c1cc2c(o1)=CC(=O)CC=2,CC(=O)c1cc2ccc(O)cc2o1,-1.320,-1.315
CC(=O)c1cc2c(o1)CC(=O)C=C2,CC(=O)c1cc2ccc(O)cc2o1,-0.583,-0.555
C=C(O)c1cc2ccc(O)cc2o1,CC(=O)c1cc2ccc(O)cc2o1,-0.490,-0.513
C=C(O)c1cc2c(o1)CC(=O)C=C2,CC(=O)c1cc2ccc(O)cc2o1,-1.090,-1.085